Vibrations (calculated, gas phase, harmonic)

CO/C(Cl)=C/c1c[nH]c([C@H](C)O)c1[C@H](O)[N+](=O)[O-], C10H13ClN2O5:

Vibrational wavenumbers, cm⁻¹: 8, 26, 44, 71, 76, 100, 120, 140, 165, 195, 203, 242, 252, 266, 278, 302, 326, 353, 372, 400, 430, 463, 478, 491, 500, 536, 548, 573, 639, 644, 715, 718, 739, 762, 781, 817, 835, 837, 870, 876, 912, 1019, 1026, 1056, 1097, 1124, 1145, 1179, 1181, 1195, 1226, 1248, 1258, 1300, 1306, 1326, 1355, 1365, 1372, 1399, 1414, 1436, 1441, 1479, 1490, 1499, 1504, 1511, 1515, 1523, 1555, 1606, 1625, 1701, 3033, 3040, 3048, 3106, 3116, 3140, 3141, 3172, 3202, 3290, 3517, 3687, 3695
Zero-point energy: 149.8 kcal/mol
Entropy at 298.15 K (vibrations below 60 cm^-1 counted as 60): 569.1 J/(mol K)
Rotational constants (GHz): 0.584, 0.248, 0.189

CO/C(Cl)=C/c1c[nH]c([C@H](C)O)c1[C@@H](O)[N+](=O)[O-], C10H13ClN2O5:

Vibrational wavenumbers, cm⁻¹: 19, 41, 53, 71, 81, 100, 117, 125, 148, 177, 222, 231, 246, 264, 275, 300, 311, 358, 368, 409, 427, 448, 468, 488, 517, 541, 543, 546, 643, 674, 693, 716, 754, 757, 778, 811, 828, 837, 871, 878, 927, 1010, 1025, 1062, 1098, 1123, 1136, 1178, 1180, 1194, 1227, 1246, 1253, 1299, 1300, 1325, 1339, 1369, 1392, 1397, 1414, 1427, 1442, 1479, 1494, 1500, 1504, 1506, 1515, 1521, 1555, 1608, 1630, 1701, 2998, 3033, 3048, 3107, 3133, 3138, 3139, 3172, 3205, 3294, 3521, 3671, 3740
Zero-point energy: 149.7 kcal/mol
Entropy at 298.15 K (vibrations below 60 cm^-1 counted as 60): 571.7 J/(mol K)
Rotational constants (GHz): 0.584, 0.250, 0.191

CO/C(Cl)=C\c1c[nH]c([C@H](C)O)c1[C@@H](O)[N+](=O)[O-], C10H13ClN2O5:

Vibrational wavenumbers, cm⁻¹: 25, 38, 46, 63, 67, 83, 104, 127, 143, 172, 189, 229, 235, 263, 264, 268, 311, 322, 364, 376, 412, 450, 477, 487, 518, 535, 574, 623, 652, 672, 682, 720, 756, 779, 787, 814, 820, 857, 867, 880, 928, 1003, 1016, 1057, 1098, 1117, 1129, 1140, 1179, 1180, 1223, 1238, 1249, 1293, 1304, 1321, 1340, 1373, 1397, 1398, 1414, 1429, 1445, 1483, 1492, 1497, 1500, 1505, 1514, 1521, 1554, 1610, 1626, 1703, 2994, 3045, 3047, 3129, 3131, 3139, 3144, 3167, 3209, 3294, 3525, 3671, 3707
Zero-point energy: 149.4 kcal/mol
Entropy at 298.15 K (vibrations below 60 cm^-1 counted as 60): 580.8 J/(mol K)
Rotational constants (GHz): 0.615, 0.227, 0.181

CC(C)CC(=O)OC(=O)Cc1ccc(Cl)cc1, C13H15ClO3:

Vibrational wavenumbers, cm⁻¹: 18, 24, 48, 52, 68, 75, 86, 135, 180, 191, 233, 234, 264, 308, 317, 341, 372, 383, 401, 415, 425, 451, 508, 553, 605, 642, 658, 694, 711, 773, 788, 827, 843, 853, 872, 905, 936, 955, 966, 969, 977, 984, 988, 1037, 1087, 1117, 1120, 1144, 1155, 1188, 1198, 1205, 1222, 1261, 1282, 1312, 1316, 1322, 1341, 1370, 1389, 1409, 1426, 1440, 1473, 1482, 1492, 1500, 1511, 1515, 1530, 1622, 1645, 1808, 1857, 3026, 3029, 3054, 3071, 3085, 3100, 3106, 3110, 3114, 3127, 3150, 3184, 3186, 3212, 3213
Zero-point energy: 160.9 kcal/mol
Entropy at 298.15 K (vibrations below 60 cm^-1 counted as 60): 559.5 J/(mol K)
Rotational constants (GHz): 0.665, 0.283, 0.239